# Calculated geometry and vibrations (gas phase, Å, at the energy minimum)

## Oc1ccccc1Sc1cnccn1, C10H8N2OS

Frequencies (harmonic, cm-1): 29, 39, 60, 160, 170, 250, 266, 291, 404, 409, 430, 478, 486, 508, 548, 561, 564, 621, 695, 742, 764, 770, 775, 849, 853, 876, 951, 966, 987, 999, 1024, 1048, 1068, 1082, 1145, 1162, 1173, 1179, 1198, 1224, 1273, 1313, 1328, 1373, 1421, 1486, 1495, 1513, 1568, 1603, 1627, 1649, 3184, 3189, 3196, 3198, 3202, 3209, 3216, 3693
Zero-point energy: 102.3 kcal/mol
Entropy at 298.15 K (vibrations below 60 cm^-1 counted as 60): 445.8 J/(mol K)
Rotational constants (GHz): 1.309, 0.392, 0.376

22
Oc1ccccc1Sc1cnccn1 C10H8N2OS
H 0.0187 -3.2804 -2.3567
H 0.0495 -0.4171 2.4776
N 1.6311 2.6053 0.6853
C 0.7723 -1.8334 -0.9679
C -0.1170 -2.8063 -1.3961
H 1.6374 4.6643 0.6011
O -0.6801 -1.0290 2.3048
H -0.4854 4.7965 -0.7234
C 0.6007 -1.2143 0.2719
N -0.7366 2.7468 -0.7963
S 1.7387 0.0086 0.8422
H -0.7460 0.6847 -0.7226
H -2.1804 -2.8444 1.3116
C -0.0708 3.8433 -0.4269
C -0.4673 -1.5913 1.0957
H 1.6075 -1.5357 -1.5864
C -0.2170 1.5795 -0.4267
C 0.9675 1.5138 0.3154
H -1.8822 -3.9246 -0.8998
C 1.1044 3.7704 0.3075
C -1.1838 -3.1671 -0.5740
C -1.3611 -2.5697 0.6636

## C[C@@H]1CC[C@H]2[C@@H]1C[C@@H](O)S[C@@]2(C#N)C(=O)O, C11H15NO3S

Frequencies (harmonic, cm-1): 50, 80, 87, 111, 119, 131, 147, 165, 190, 235, 252, 268, 284, 328, 354, 361, 398, 418, 420, 466, 490, 514, 519, 577, 594, 620, 658, 708, 724, 767, 826, 856, 872, 927, 956, 970, 979, 1011, 1024, 1040, 1053, 1071, 1092, 1113, 1130, 1149, 1173, 1179, 1205, 1231, 1242, 1281, 1297, 1300, 1312, 1316, 1328, 1341, 1353, 1372, 1386, 1390, 1412, 1421, 1437, 1486, 1496, 1505, 1511, 1519, 1826, 2278, 3019, 3026, 3033, 3040, 3044, 3051, 3052, 3063, 3095, 3096, 3108, 3111, 3116, 3770, 3823
Zero-point energy: 158.9 kcal/mol
Entropy at 298.15 K (vibrations below 60 cm^-1 counted as 60): 518.6 J/(mol K)
Rotational constants (GHz): 0.631, 0.444, 0.352

31
C[C@@H]1CC[C@H]2[C@@H]1C[C@@H](O)S[C@@]2(C#N)C(=O)O C11H15NO3S
H -2.4112 -0.0975 1.4100
C -2.2399 -0.5902 0.4484
C 1.2650 -2.2824 1.7401
C 0.5999 1.6236 -1.0155
C -0.1494 2.5895 -1.9157
H 1.3761 2.1810 -0.4825
H 1.5290 0.3780 1.1138
H 0.8622 -1.5745 -1.0935
H 2.9435 -2.4584 2.5363
H -1.3561 -0.2140 -1.4377
H 0.5387 3.0742 -2.6081
C -0.2056 -0.5997 2.7408
H 0.6584 0.1624 -2.6155
O -3.4477 -1.0006 -0.1376
C 1.4016 -0.6911 -0.7524
H 2.4360 -0.9856 -0.5803
H -0.9042 2.0734 -2.5093
N -0.5489 -0.0612 3.7058
H -0.6458 3.3695 -1.3376
C -0.2411 0.9142 0.0587
C 1.2773 0.4646 -1.7696
H -3.9562 -1.4882 0.5155
S -1.2385 -2.0941 0.7511
O 2.3011 -1.7491 2.4053
H -2.2220 1.1538 -0.7438
H -0.4924 1.5948 0.8763
H 2.2420 0.7655 -2.1744
C -1.5363 0.3366 -0.5122
C 0.1894 -1.2290 1.4747
O 1.2115 -3.4211 1.3744
C 0.7636 -0.1448 0.5345

## S/C=C/C1CCC1, C6H10S

Frequencies (harmonic, cm-1): 73, 111, 144, 222, 253, 321, 379, 435, 637, 774, 776, 801, 809, 912, 938, 947, 957, 962, 995, 1038, 1111, 1185, 1203, 1231, 1255, 1256, 1265, 1283, 1289, 1318, 1378, 1482, 1491, 1517, 1670, 2705, 3053, 3055, 3061, 3069, 3116, 3120, 3127, 3134, 3170
Zero-point energy: 90.1 kcal/mol
Entropy at 298.15 K (vibrations below 60 cm^-1 counted as 60): 368.2 J/(mol K)
Rotational constants (GHz): 8.744, 0.787, 0.763

17
S/C=C/C1CCC1 C6H10S
H -0.3013 2.4528 1.9069
C -0.2938 1.5340 -0.1655
H 1.6411 -0.6412 -0.4702
C -0.3206 0.2187 1.5267
H 0.7182 0.1702 1.8551
H 0.7519 1.8234 -0.2734
H -0.9271 -0.4184 2.1663
H -1.8452 1.7777 1.3565
C 0.5973 -0.8726 -0.6655
H -0.7493 -2.1393 -1.6676
C -0.7624 1.6795 1.2977
S 1.3919 -2.9746 -2.2948
C -0.4110 -0.0042 -0.0052
C 0.2866 -1.8954 -1.4652
H -0.8779 2.0065 -0.9519
H -1.4192 -0.3268 -0.2716
H 2.5208 -2.3903 -1.8784

## S/C=C\C1CCC1, C6H10S

Frequencies (harmonic, cm-1): 28, 102, 124, 188, 223, 368, 492, 517, 634, 710, 735, 793, 812, 914, 937, 948, 955, 974, 989, 1040, 1111, 1138, 1204, 1227, 1255, 1257, 1265, 1276, 1284, 1339, 1402, 1482, 1492, 1517, 1664, 2724, 3054, 3056, 3063, 3070, 3118, 3122, 3135, 3142, 3200
Zero-point energy: 90.2 kcal/mol
Entropy at 298.15 K (vibrations below 60 cm^-1 counted as 60): 370.9 J/(mol K)
Rotational constants (GHz): 5.360, 1.025, 0.988

17
S/C=C\C1CCC1 C6H10S
C 0.5341 1.2561 1.9965
C 0.5301 0.1725 1.2141
S -0.2306 2.7776 1.5464
H 1.0563 1.2562 2.9420
H -2.0379 -1.1676 -0.2431
H -1.0986 -0.5798 -2.4990
H -0.2246 3.3048 2.7728
C -0.9650 -1.2177 -0.4126
C -0.1288 0.0517 -0.1094
H -0.5562 -2.0752 0.1231
H 1.0702 -0.6993 1.5693
H 1.5765 -0.9405 -1.0438
C 0.7382 -0.3114 -1.3447
H -0.2090 -2.1062 -2.3568
H -0.7233 0.9398 -0.3312
H 1.1065 0.5047 -1.9617
C -0.4380 -1.1657 -1.8620